A distorted molecule, computed positions (Å), displacements from the relaxed shape (Å), forces (eV/Å, ±0.009) and work on the way back, half of force times distance (eV). Atoms in the order of the SMILES, hydrogens last

C[Si](C)(C)C#CCC1CC1

| atom | x (Å) | y (Å) | z (Å) | dx (Å) | dy (Å) | dz (Å) | Fx (eV/Å) | Fy (eV/Å) | Fz (eV/Å) | work (eV) |
| --- | --- | --- | --- | --- | --- | --- | --- | --- | --- | --- |
| C1 | -2.44 | 0.41 | 2.29 | -0.05 | -0.01 | -0.02 | 2.58 | 0.25 | 0.78 | 0.07 |
| Si2 | -1.49 | 1.04 | 0.80 | -0.01 | 0.01 | 0.00 | -0.62 | -0.84 | -0.04 | 0.00 |
| C3 | -2.72 | 1.69 | -0.43 | -0.03 | -0.01 | 0.02 | 0.82 | 0.29 | -1.50 | 0.03 |
| C4 | -0.27 | 2.32 | 1.31 | -0.03 | -0.01 | 0.04 | 1.53 | 1.01 | -1.79 | 0.06 |
| C5 | -0.59 | -0.38 | 0.06 | -0.01 | 0.00 | 0.02 | 0.18 | 0.12 | 0.00 | 0.00 |
| C6 | 0.04 | -1.29 | -0.44 | 0.03 | 0.02 | 0.02 | -0.59 | 0.24 | -0.09 | 0.01 |
| C7 | 0.73 | -2.39 | -1.08 | -0.02 | 0.02 | -0.01 | 1.86 | -0.78 | 1.74 | 0.04 |
| C8 | 2.21 | -2.05 | -1.42 | 0.01 | 0.02 | -0.04 | -1.30 | -2.08 | 1.08 | 0.05 |
| C9 | 2.98 | -1.17 | -0.47 | -0.01 | 0.02 | -0.01 | 1.88 | -1.04 | 0.16 | 0.02 |
| C10 | 2.58 | -0.73 | -1.83 | -0.01 | -0.03 | 0.00 | 0.40 | 2.93 | -1.62 | 0.05 |
| H11 | -2.95 | 1.23 | 2.77 | -0.01 | 0.00 | -0.01 | -0.53 | 0.37 | 0.29 | 0.00 |
| H12 | -3.08 | -0.38 | 2.05 | 0.02 | -0.01 | 0.00 | -0.95 | -0.89 | -0.28 | 0.01 |
| H13 | -1.67 | 0.03 | 3.03 | 0.02 | 0.01 | -0.02 | -0.88 | 0.34 | -0.69 | 0.00 |
| H14 | -3.43 | 0.92 | -0.75 | -0.02 | -0.02 | 0.00 | 0.10 | 0.18 | 0.20 | 0.00 |
| H15 | -2.18 | 2.03 | -1.37 | -0.01 | -0.02 | -0.02 | -0.64 | -0.35 | 1.06 | 0.00 |
| H16 | -3.25 | 2.54 | -0.02 | 0.00 | 0.00 | 0.01 | -0.23 | 0.11 | 0.03 | 0.00 |
| H17 | 0.35 | 2.71 | 0.41 | 0.04 | 0.03 | 0.02 | -1.05 | -0.75 | 1.24 | 0.02 |
| H18 | -0.74 | 3.21 | 1.71 | 0.00 | 0.02 | -0.01 | -0.22 | 0.20 | 0.35 | 0.00 |
| H19 | 0.46 | 1.93 | 1.99 | -0.02 | -0.01 | 0.00 | 0.08 | -0.08 | 0.35 | 0.00 |
| H20 | 0.71 | -3.26 | -0.34 | 0.00 | 0.01 | 0.06 | 0.05 | 0.96 | -0.99 | 0.02 |
| H21 | 0.26 | -2.70 | -1.97 | 0.02 | 0.01 | 0.02 | -0.87 | -0.30 | -1.00 | 0.02 |
| H22 | 2.74 | -2.89 | -1.85 | 0.00 | 0.00 | -0.02 | -0.12 | 0.19 | 0.11 | 0.00 |
| H23 | 2.47 | -0.75 | 0.36 | 0.00 | 0.01 | -0.02 | -0.36 | 0.17 | 0.46 | 0.00 |
| H24 | 4.05 | -1.47 | -0.29 | 0.02 | -0.03 | 0.01 | -1.21 | 0.47 | -0.20 | 0.02 |
| H25 | 3.37 | -0.61 | -2.58 | 0.02 | 0.00 | 0.01 | -0.65 | -0.03 | 0.45 | 0.00 |
| H26 | 1.78 | 0.05 | -1.86 | -0.03 | 0.00 | 0.01 | 0.73 | -0.72 | -0.09 | 0.01 |

Sum of the work: 0.44 eV. Energy above the relaxed shape: 0.47 eV